## Computed bond dissociation enthalpies of NCCNc1cccc(C(N)=O)c1 (isolated molecules, 298.15 K, ±0.02 eV)

bond: radicals formed | bond dissociation enthalpy (eV)
C-H: NCCNc1[c]ccc(C(N)=O)c1 + [H] | 4.909
C-H: NCCNc1c[c]cc(C(N)=O)c1 + [H] | 4.877
C-H: NCCNc1cc[c]c(C(N)=O)c1 + [H] | 4.851
C-H: NCCNc1[c]c(C(N)=O)ccc1 + [H] | 4.844
N-H: [NH]C(=O)c1cccc(NCCN)c1 + [H] | 4.803
C-N: [NH]CCN + NC(=O)c1c[c]ccc1 | 4.440
C-C: NCCNc1c[c]ccc1 + N[C]=O | 4.383
N-H: [NH]CCNc1cccc(C(N)=O)c1 + [H] | 4.356
C-N: NCCNc1cccc([C]=O)c1 + [NH2] | 4.241
C-H: N[CH]CNc1cccc(C(N)=O)c1 + [H] | 4.038
C-H: NC[CH]Nc1cccc(C(N)=O)c1 + [H] | 3.922
N-H: NCC[N]c1cccc(C(N)=O)c1 + [H] | 3.906
C-N: [NH2] + [CH2]CNc1cccc(C(N)=O)c1 | 3.817
C-N: [CH2]CN + [NH]c1cccc(C(N)=O)c1 | 3.316
C-C: [CH2]N + [CH2]Nc1cccc(C(N)=O)c1 | 3.288